**Computed heats of reaction (isolated molecules, 298.15 K, ±3 kJ/mol)**

| reaction | heat of reaction (kJ/mol) |
| --- | --- |
| C=CC1CCCCC1C(=O)O + [H][H] (hydrogen) = CCC1CCCCC1C(=O)O | -124.2 |
| C=CC1CCCCC1C(=O)O + O (water) = O=C(O)C1CCCCC1CCO | -34.2 |